Effects of one substituent (computed, isolated molecules, 298.15 K, ±3 kJ/mol):

Bond dissociation enthalpy

{"substituent": "aminomethyl", "molecule": "CC(=O)c1cccc(S(=O)(=O)NCCN)c1", "product": "CC(=O)c1[c]ccc(S(=O)(=O)NCCN)c1 + [H]", "bond_dissociation_enthalpy_kj_per_mol": 469}
{"substituent": "nitro", "molecule": "CC(=O)c1cccc(S(=O)(=O)NC[N+](=O)[O-])c1", "product": "CC(=O)c1[c]ccc(S(=O)(=O)NC[N+](=O)[O-])c1 + [H]", "bond_dissociation_enthalpy_kj_per_mol": 472}
{"substituent": "methyl", "molecule": "CCNS(=O)(=O)c1cccc(C(C)=O)c1", "product": "CCNS(=O)(=O)c1cc[c]c(C(C)=O)c1 + [H]", "bond_dissociation_enthalpy_kj_per_mol": 472}
{"substituent": "H", "molecule": "CNS(=O)(=O)c1cccc(C(C)=O)c1", "product": "CNS(=O)(=O)c1cc[c]c(C(C)=O)c1 + [H]", "bond_dissociation_enthalpy_kj_per_mol": 472}
{"substituent": "chloro", "molecule": "CC(=O)c1cccc(S(=O)(=O)NCCl)c1", "product": "CC(=O)c1[c]ccc(S(=O)(=O)NCCl)c1 + [H]", "bond_dissociation_enthalpy_kj_per_mol": 482}

Deprotonation enthalpy

{"substituent": "carboxy", "molecule": "O=Cc1cccc(NCC(=O)O)c1", "product": "O=Cc1cccc([N-]CC(=O)O)c1", "deprotonation_enthalpy_kj_per_mol": 1415}
{"substituent": "carbamoyl", "molecule": "NC(=O)CNc1cccc(C=O)c1", "product": "NC(=O)C[N-]c1cccc(C=O)c1", "deprotonation_enthalpy_kj_per_mol": 1450}
{"substituent": "acetoxy", "molecule": "CC(=O)OCNc1cccc(C=O)c1", "product": "CC(=O)OC[N-]c1cccc(C=O)c1", "deprotonation_enthalpy_kj_per_mol": 1465}
{"substituent": "acetyl", "molecule": "CC(=O)CNc1cccc(C=O)c1", "product": "CC(=O)C[N-]c1cccc(C=O)c1", "deprotonation_enthalpy_kj_per_mol": 1466}
{"substituent": "methoxycarbonyl", "molecule": "COC(=O)CNc1cccc(C=O)c1", "product": "COC(=O)C[N-]c1cccc(C=O)c1", "deprotonation_enthalpy_kj_per_mol": 1475}

Hydrolysis of the C(=O)-N bond with O

{"substituent": "vinyl", "molecule": "C=CCOC(=O)NCN(C)C", "product": "C=CCOC(=O)O + CN(C)CN", "reaction_enthalpy_kj_per_mol": 36}
{"substituent": "ethynyl", "molecule": "C#CCOC(=O)NCN(C)C", "product": "C#CCOC(=O)O + CN(C)CN", "reaction_enthalpy_kj_per_mol": 39}
{"substituent": "methoxycarbonyl", "molecule": "COC(=O)COC(=O)NCN(C)C", "product": "CN(C)CN + COC(=O)COC(=O)O", "reaction_enthalpy_kj_per_mol": 40}
{"substituent": "acetoxy", "molecule": "CC(=O)OCOC(=O)NCN(C)C", "product": "CC(=O)OCOC(=O)O + CN(C)CN", "reaction_enthalpy_kj_per_mol": 41}
{"substituent": "trifluoromethyl", "molecule": "CN(C)CNC(=O)OCC(F)(F)F", "product": "CN(C)CN + O=C(O)OCC(F)(F)F", "reaction_enthalpy_kj_per_mol": 44}